**Heats of reaction (calculated, isolated molecules, 298.15 K, machine-learned potential, ±3 kJ/mol)**

reaction	reaction enthalpy (kJ/mol)	Gibbs energy of reaction (kJ/mol)
N#COCc1cnon1 + ClCl → N#COCc1nonc1Cl + Cl	-97.2	-95.0
N#COc1c[nH]nn1 + O[N+](=O)[O-] → N#COc1nn[nH]c1[N+](=O)[O-] + O	-74.9	-69.2
N#COc1c[nH]nn1 + O → NC(=O)Oc1c[nH]nn1	-186.1	-138.6